Computed positions (Å) and forces (eV/Å, ±0.009), a distorted molecule. Atoms in the order of the SMILES, hydrogens last

C=C(/C=C\S(C)(=O)=O)c1ccc(C#N)cc1

Energy above the relaxed shape: 2.724 eV

atom x y z Fx Fy Fz
C1 1.102 1.661 1.197 0.368 -5.924 2.632
C2 0.060 1.004 0.640 0.944 1.833 -0.351
C3 -0.752 1.767 -0.324 -2.354 -1.093 0.228
C4 -0.473 2.365 -1.478 2.297 0.517 1.439
S5 1.191 2.677 -2.034 0.085 0.193 -2.004
C6 1.739 1.022 -2.295 2.565 1.781 -0.307
O7 2.036 3.363 -1.090 -0.583 -0.469 -0.011
O8 1.030 3.255 -3.354 -0.016 -0.139 0.834
C9 -0.336 -0.350 0.968 -2.677 -2.241 -3.711
C10 -0.221 -0.982 2.151 1.909 2.226 3.854
C11 -0.635 -2.216 2.471 -1.528 -2.342 -4.994
C12 -1.195 -3.068 1.378 1.499 5.698 1.003
C13 -1.562 -4.303 1.626 -4.750 -14.058 3.050
N14 -1.993 -5.506 1.872 3.304 8.924 -1.840
C15 -1.469 -2.504 0.137 0.516 1.276 -1.179
C16 -1.052 -1.163 -0.030 0.926 1.320 -0.665
H17 1.728 0.959 1.938 -1.165 2.087 -1.509
H18 1.396 2.605 0.997 0.782 2.743 -0.613
H19 -1.849 1.724 -0.114 0.824 0.077 -0.025
H20 -1.149 3.004 -1.945 -1.188 0.626 -0.994
H21 1.117 0.570 -2.974 -1.787 -1.082 -1.316
H22 2.741 1.038 -2.775 -0.521 0.337 0.496
H23 1.803 0.567 -1.365 0.032 -1.143 1.578
H24 0.244 -0.391 2.979 -0.373 -0.534 -0.607
H25 -0.476 -2.692 3.351 0.406 -0.960 2.651
H26 -1.920 -3.072 -0.744 0.664 0.805 1.606
H27 -1.150 -0.692 -1.032 -0.179 -0.458 0.755

Bond to hydrogen, length, relaxed length, force on H away from its neighbour:
C1–H17 1.197 1.081 -2.766
C1–H18 1.009 1.078 2.916
C3–H19 1.118 1.086 -0.816
C4–H20 1.041 1.082 1.602
C6–H21 1.026 1.086 2.431
C6–H22 1.111 1.088 -0.679
C6–H23 1.037 1.086 1.918
C10–H24 1.119 1.081 -0.887
C11–H25 1.013 1.080 2.818
C15–H26 1.141 1.081 -1.903
C16–H27 1.112 1.082 -0.859